## Conformers (calculated, isolated molecules, atoms numbered as in the SMILES, hydrogens last, from a machine-learned potential, ±0.4 kJ/mol)

### CC#CNC(=S)NCC(=O)O

| conformer | shape | energy above the lowest (kJ/mol) |
| --- | --- | --- |
| 1 | C3-N4-C5-S6 -180°; N4-C5-N7-C8 -180°; C5-N7-C8-C9 180°; N7-C8-C9-O10 0°; C8-C9-O11-H19 180° | 0.0 |
| 2 | C3-N4-C5-S6 -179°; N4-C5-N7-C8 -171°; C5-N7-C8-C9 80°; N7-C8-C9-O10 13°; C8-C9-O11-H19 -179° | 7.6 |
| 3 | C3-N4-C5-S6 -179°; N4-C5-N7-C8 -175°; C5-N7-C8-C9 72°; N7-C8-C9-O10 -164°; C8-C9-O11-H19 -180° | 11.5 |
| 4 | C3-N4-C5-S6 180°; N4-C5-N7-C8 -180°; C5-N7-C8-C9 180°; N7-C8-C9-O10 179°; C8-C9-O11-H19 -180° | 12.2 |
| 5 | C3-N4-C5-S6 -180°; N4-C5-N7-C8 180°; C5-N7-C8-C9 180°; N7-C8-C9-O10 0°; C8-C9-O11-H19 0° | 18.3 |

### C=CC[C@@H](C#N)CC

| conformer | shape | energy above the lowest (kJ/mol) |
| --- | --- | --- |
| 1 | C1-C2-C3-C4 117°; C2-C3-C4-C5 60°; C3-C4-C7-C8 178° | 0.0 |
| 2 | C1-C2-C3-C4 120°; C2-C3-C4-C5 171°; C3-C4-C7-C8 176° | 1.0 |
| 3 | C1-C2-C3-C4 121°; C2-C3-C4-C5 176°; C3-C4-C7-C8 -60° | 2.2 |
| 4 | C1-C2-C3-C4 119°; C2-C3-C4-C5 62°; C3-C4-C7-C8 -62° | 2.6 |
| 5 | C1-C2-C3-C4 107°; C2-C3-C4-C5 -65°; C3-C4-C7-C8 173° | 3.8 |